Calculated positions (Å) and forces (eV/Å, ±0.009), a distorted molecule. Atoms in the order of the SMILES, hydrogens last

O=C(CBr)OC(=O)COC(F)(F)F

Energy above the relaxed shape: 0.78 eV

O1: at (1.69, -1.37, 0.16); force (0.05, -0.01, 0.01)
C2: at (1.11, -0.96, -0.80); force (-0.09, 0.00, 0.00)
C3: at (1.75, -0.43, -2.05); force (0.02, 0.01, 0.02)
Br4: at (1.54, 1.50, -2.09); force (0.01, 0.00, -0.01)
O5: at (-0.25, -0.98, -0.93); force (0.06, 0.00, -0.04)
C6: at (-1.01, -1.27, 0.20); force (-0.04, 0.02, 0.08)
O7: at (-1.88, -2.07, 0.13); force (0.00, -0.01, -0.03)
C8: at (-0.70, -0.49, 1.46); force (0.12, 0.06, -0.02)
O9: at (-0.07, 0.77, 1.20); force (-0.07, -1.20, 0.28)
C10: at (-0.93, 1.78, 0.97); force (-4.65, -7.36, 1.97)
F11: at (-0.31, 2.72, 0.72); force (6.23, 9.60, -2.60)
F12: at (-1.69, 2.04, 2.03); force (-0.80, -0.38, 0.79)
F13: at (-1.76, 1.51, -0.04); force (-0.82, -0.69, -0.46)
H14: at (1.27, -0.82, -2.94); force (-0.01, -0.01, -0.01)
H15: at (2.81, -0.64, -2.03); force (-0.01, 0.01, 0.00)
H16: at (-1.63, -0.36, 2.00); force (0.00, 0.00, 0.00)
H17: at (0.00, -1.06, 2.05); force (0.00, -0.05, 0.02)

Bond to hydrogen, length, relaxed length, force on H away from its neighbour:
C3–H14 1.08 1.08 0.02
C3–H15 1.08 1.08 -0.01
C8–H16 1.08 1.08 0.00
C8–H17 1.08 1.08 0.04